# Electron affinities of radicals (computed, isolated molecules, 298.15 K, ±0.6 kcal/mol)

radical,anion,electron affinity (kcal/mol)
CC(C)(C)C1CCN([O])CC1,CC(C)(C)C1CCN([O-])CC1,14.0
CC[C](O)C(=O)OC[N+](=O)[O-],CC[C-](O)C(=O)OC[N+](=O)[O-],41.0
[CH2]S(=O)(=O)N1CCN(C)CC1,[CH2-]S(=O)(=O)N1CCN(C)CC1,51.8
CC(=O)C(C[CH]C=O)CS(C)(=O)=O,CC(=O)C(C[CH-]C=O)CS(C)(=O)=O,56.1
CC(=O)C([CH]S(C)(=O)=O)CCC=O,CC(=O)C([CH-]S(C)(=O)=O)CCC=O,59.4
CC(=O)[C](CCC=O)CS(C)(=O)=O,CC(=O)[C-](CCC=O)CS(C)(=O)=O,60.0
[CH2]C(=O)C(CCC=O)CS(C)(=O)=O,[CH2-]C(=O)C(CCC=O)CS(C)(=O)=O,60.9
[CH2]S(=O)(=O)CC(CCC=O)C(C)=O,[CH2-]S(=O)(=O)CC(CCC=O)C(C)=O,61.4
CCC([O])C(=O)OC[N+](=O)[O-],CCC([O-])C(=O)OC[N+](=O)[O-],64.9
C1=C(CSc2ccc3cnncc3c2)c2ccccc2[N]1,c1ccc2c(CSc3ccc4cnncc4c3)c[n-]c2c1,66.5
CN(C)c1nc([S])cc(Cc2ccccc2)n1,CN(C)c1nc([S-])cc(Cc2ccccc2)n1,69.0
[O]B(O)c1cccc2ccccc12,[O-]B(O)c1cccc2ccccc12,79.1
C=CCC1=CC(=O)NC(=O)[N]1,C=CCc1cc(=O)[nH]c(=O)[n-]1,80.9
C=CCC1=CC(=O)[N]C(=O)N1,C=CCc1cc(=O)[n-]c(=O)[nH]1,88.4
CC(C)c1cccc(S(=O)(=O)[N]C[N+](=O)[O-])c1,CC(C)c1cccc(S(=O)(=O)[N-]C[N+](=O)[O-])c1,91.4